# Enthalpies of homolysis, computed (isolated molecules, 298.15 K, some bonds left out, from a machine-learned potential, ±0.5 kcal/mol)

## OCc1nc(Cl)cs1

bond	radicals formed	enthalpy of homolysis (kcal/mol)
C-H	OCc1nc(Cl)[c]s1 + [H]	120.3
O-H	[O]Cc1nc(Cl)cs1 + [H]	105.6
C-C	[CH2]O + Clc1cs[c]n1	101.1
C-Cl	OCc1n[c]cs1 + [Cl]	97.1
C-O	[OH] + [CH2]c1nc(Cl)cs1	79.8
C-H	O[CH]c1nc(Cl)cs1 + [H]	78.3

## NS(=O)(=O)Cc1ccco1

bond	radicals formed	enthalpy of homolysis (kcal/mol)
C-H	NS(=O)(=O)Cc1[c]cco1 + [H]	120.6
C-H	NS(=O)(=O)Cc1cc[c]o1 + [H]	120.1
C-H	NS(=O)(=O)Cc1c[c]co1 + [H]	120.1
C-C	[CH2]S(N)(=O)=O + [c]1ccco1	113.5
N-H	[NH]S(=O)(=O)Cc1ccco1 + [H]	107.2
C-H	NS(=O)(=O)[CH]c1ccco1 + [H]	86.5
N-S	[NH2] + O=[S](=O)Cc1ccco1	77.4
C-S	N[S](=O)=O + [CH2]c1ccco1	58.6

## OB(O)CCC(Br)c1ccc(Cl)cc1

bond	radicals formed	enthalpy of homolysis (kcal/mol)
B-O	[OH] + O[B]CCC(Br)c1ccc(Cl)cc1	149.1
C-H	OB(O)CCC(Br)c1c[c]c(Cl)cc1 + [H]	114.5
O-H	[O]B(O)CCC(Br)c1ccc(Cl)cc1 + [H]	114.4
C-H	OB(O)CCC(Br)c1[c]cc(Cl)cc1 + [H]	112.9
C-B	O[B]O + [CH2]CC(Br)c1ccc(Cl)cc1	103.8
C-C	OB(O)CC[CH]Br + Clc1cc[c]cc1	102.4
C-Cl	OB(O)CCC(Br)c1cc[c]cc1 + [Cl]	97.2
C-H	OB(O)C[CH]C(Br)c1ccc(Cl)cc1 + [H]	95.4
C-H	OB(O)[CH]CC(Br)c1ccc(Cl)cc1 + [H]	95.2
C-H	OB(O)CC[C](Br)c1ccc(Cl)cc1 + [H]	87.8
C-C	[CH2]B(O)O + [CH2]C(Br)c1ccc(Cl)cc1	83.7
C-C	[CH2]CB(O)O + Clc1ccc([CH]Br)cc1	77.2
C-Br	OB(O)CC[CH]c1ccc(Cl)cc1 + [Br]	59.1

## CNC(C)(C)c1c(Cl)oc([N+](=O)[O-])c1N

bond	radicals formed	enthalpy of homolysis (kcal/mol)
C-N	CNC(C)(C)c1[c]c([N+](=O)[O-])oc1Cl + [NH2]	118.7
C-C	CN[C](C)C + Nc1[c]c(Cl)oc1[N+](=O)[O-]	107.2
C-H	[CH2]C(C)(NC)c1c(Cl)oc([N+](=O)[O-])c1N + [H]	102.0
C-Cl	CNC(C)(C)c1[c]oc([N+](=O)[O-])c1N + [Cl]	99.2
N-H	C[N]C(C)(C)c1c(Cl)oc([N+](=O)[O-])c1N + [H]	97.0
N-H	CNC(C)(C)c1c(Cl)oc([N+](=O)[O-])c1[NH] + [H]	95.8
C-H	[CH2]NC(C)(C)c1c(Cl)oc([N+](=O)[O-])c1N + [H]	93.8
C-N	[CH3] + CC(C)([NH])c1c(Cl)oc([N+](=O)[O-])c1N	82.4
C-N	C[NH] + C[C](C)c1c(Cl)oc([N+](=O)[O-])c1N	76.6
C-C	CN[C](C)c1c(Cl)oc([N+](=O)[O-])c1N + [CH3]	75.9

## CSN1CCN(c2ccccc2)CC1

bond	radicals formed	enthalpy of homolysis (kcal/mol)
C-H	CSN1CCN(c2cc[c]cc2)CC1 + [H]	113.5
C-H	CSN1CCN(c2c[c]ccc2)CC1 + [H]	112.2
C-H	CSN1CCN(c2[c]cccc2)CC1 + [H]	111.4
C-N	CSN1CC[N]CC1 + [c]1ccccc1	96.0
C-H	[CH2]SN1CCN(c2ccccc2)CC1 + [H]	94.2
C-H	CSN1[CH]CN(c2ccccc2)CC1 + [H]	94.0
C-H	CSN1C[CH]N(c2ccccc2)CC1 + [H]	91.8
N-S	C[S] + c1ccc(N2CC[N]CC2)cc1	62.6
C-S	[CH3] + [S]N1CCN(c2ccccc2)CC1	58.4

## CCc1ccc(Br)s1

bond	radicals formed	enthalpy of homolysis (kcal/mol)
C-H	CCc1c[c]c(Br)s1 + [H]	116.6
C-H	CCc1[c]cc(Br)s1 + [H]	115.1
C-C	[CH2]C + Brc1cc[c]s1	107.5
C-H	[CH2]Cc1ccc(Br)s1 + [H]	101.7
C-H	C[CH]c1ccc(Br)s1 + [H]	83.7
C-Br	CCc1cc[c]s1 + [Br]	83.7
C-C	[CH3] + [CH2]c1ccc(Br)s1	74.6